## Calculated bond dissociation enthalpies of CSCOC=CS(C)=O (gas phase, 298.15 K, machine-learned potential, ±2 kJ/mol)

bond  radicals formed          bond dissociation enthalpy (kJ/mol)
C-S   CSCOC=C[S]=O + [CH3]     213
C-O   [CH2]SC + CS(=O)C=C[O]   243
C-S   [CH]=COCSC + C[S]=O      276
C-S   C[S] + [CH2]OC=CS(C)=O   303
C-S   [CH3] + CS(=O)C=COC[S]   311
C-H   CS[CH]OC=CS(C)=O + [H]   397
C-H   [CH2]SCOC=CS(C)=O + [H]  398
C-O   CSC[O] + [CH]=CS(C)=O    411
C-H   [CH2]S(=O)C=COCSC + [H]  429
C-H   CSCOC=[C]S(C)=O + [H]    448
C-H   CSCO[C]=CS(C)=O + [H]    461